Deprotonation enthalpies of Sc1ccc2nc(S)[nH]c2c1 (computed, gas phase, 298.15 K, ±0.5 kcal/mol)

{"ion_formed": "[S-]c1nc2ccc(S)cc2[nH]1", "atom": "S", "deprotonation_enthalpy_kcal_per_mol": 322.9}
{"ion_formed": "Sc1ccc2nc(S)[n-]c2c1", "atom": "N", "deprotonation_enthalpy_kcal_per_mol": 329.8}
{"ion_formed": "[S-]c1ccc2nc(S)[nH]c2c1", "atom": "S", "deprotonation_enthalpy_kcal_per_mol": 337.5}